Bond dissociation enthalpies (calculated, gas phase, 298.15 K, some bonds left out, machine-learned potential, ±2 kJ/mol):

CC(=O)Nc1cnc([N+](=O)[O-])cn1:

{"bond": "C-N", "radicals_formed": "CC([NH])=O + O=[N+]([O-])c1cn[c]cn1", "bond_dissociation_enthalpy_kj_per_mol": 469.7}
{"bond": "C-H", "radicals_formed": "CC(=O)Nc1cnc([N+](=O)[O-])[c]n1 + hydrogen atom ([H])", "bond_dissociation_enthalpy_kj_per_mol": 460.4}
{"bond": "C-H", "radicals_formed": "CC(=O)Nc1[c]nc([N+](=O)[O-])cn1 + hydrogen atom ([H])", "bond_dissociation_enthalpy_kj_per_mol": 460.1}
{"bond": "N-H", "radicals_formed": "CC(=O)[N]c1cnc([N+](=O)[O-])cn1 + hydrogen atom ([H])", "bond_dissociation_enthalpy_kj_per_mol": 435.8}
{"bond": "C-H", "radicals_formed": "[CH2]C(=O)Nc1cnc([N+](=O)[O-])cn1 + hydrogen atom ([H])", "bond_dissociation_enthalpy_kj_per_mol": 409.9}
{"bond": "C-C", "radicals_formed": "methyl radical ([CH3]) + O=[C]Nc1cnc([N+](=O)[O-])cn1", "bond_dissociation_enthalpy_kj_per_mol": 378.0}
{"bond": "C-N", "radicals_formed": "acetyl radical (C[C]=O) + [NH]c1cnc([N+](=O)[O-])cn1", "bond_dissociation_enthalpy_kj_per_mol": 369.0}
{"bond": "C-N", "radicals_formed": "CC(=O)Nc1cn[c]cn1 + O=[N+][O-]", "bond_dissociation_enthalpy_kj_per_mol": 277.0}

CC(=O)Oc1cnc(-c2ccccc2)cn1:

{"bond": "C-C", "radicals_formed": "CC(=O)Oc1cn[c]cn1 + phenyl radical ([c]1ccccc1)", "bond_dissociation_enthalpy_kj_per_mol": 484.1}
{"bond": "C-H", "radicals_formed": "CC(=O)Oc1cnc(-c2cc[c]cc2)cn1 + hydrogen atom ([H])", "bond_dissociation_enthalpy_kj_per_mol": 472.7}
{"bond": "C-H", "radicals_formed": "CC(=O)Oc1cnc(-c2c[c]ccc2)cn1 + hydrogen atom ([H])", "bond_dissociation_enthalpy_kj_per_mol": 471.6}
{"bond": "C-H", "radicals_formed": "CC(=O)Oc1cnc(-c2[c]cccc2)cn1 + hydrogen atom ([H])", "bond_dissociation_enthalpy_kj_per_mol": 467.0}
{"bond": "C-H", "radicals_formed": "CC(=O)Oc1[c]nc(-c2ccccc2)cn1 + hydrogen atom ([H])", "bond_dissociation_enthalpy_kj_per_mol": 450.6}
{"bond": "C-H", "radicals_formed": "CC(=O)Oc1cnc(-c2ccccc2)[c]n1 + hydrogen atom ([H])", "bond_dissociation_enthalpy_kj_per_mol": 446.0}
{"bond": "C-H", "radicals_formed": "[CH2]C(=O)Oc1cnc(-c2ccccc2)cn1 + hydrogen atom ([H])", "bond_dissociation_enthalpy_kj_per_mol": 412.4}
{"bond": "C-O", "radicals_formed": "CC([O])=O + [c]1cnc(-c2ccccc2)cn1", "bond_dissociation_enthalpy_kj_per_mol": 410.3}
{"bond": "C-C", "radicals_formed": "methyl radical ([CH3]) + O=[C]Oc1cnc(-c2ccccc2)cn1", "bond_dissociation_enthalpy_kj_per_mol": 389.9}
{"bond": "C-O", "radicals_formed": "acetyl radical (C[C]=O) + [O]c1cnc(-c2ccccc2)cn1", "bond_dissociation_enthalpy_kj_per_mol": 316.7}

CC(=O)Oc1cnc(Br)cn1:

{"bond": "C-H", "radicals_formed": "CC(=O)Oc1cnc(Br)[c]n1 + hydrogen atom ([H])", "bond_dissociation_enthalpy_kj_per_mol": 458.7}
{"bond": "C-H", "radicals_formed": "CC(=O)Oc1[c]nc(Br)cn1 + hydrogen atom ([H])", "bond_dissociation_enthalpy_kj_per_mol": 456.3}
{"bond": "C-H", "radicals_formed": "[CH2]C(=O)Oc1cnc(Br)cn1 + hydrogen atom ([H])", "bond_dissociation_enthalpy_kj_per_mol": 412.6}
{"bond": "C-O", "radicals_formed": "CC([O])=O + Brc1cn[c]cn1", "bond_dissociation_enthalpy_kj_per_mol": 410.6}
{"bond": "C-C", "radicals_formed": "methyl radical ([CH3]) + O=[C]Oc1cnc(Br)cn1", "bond_dissociation_enthalpy_kj_per_mol": 392.3}
{"bond": "C-O", "radicals_formed": "acetyl radical (C[C]=O) + [O]c1cnc(Br)cn1", "bond_dissociation_enthalpy_kj_per_mol": 327.6}
{"bond": "C-Br", "radicals_formed": "CC(=O)Oc1cn[c]cn1 + bromine atom ([Br])", "bond_dissociation_enthalpy_kj_per_mol": 324.9}

CC(=O)Oc1cnc(C#N)cn1:

{"bond": "C-C", "radicals_formed": "CC(=O)Oc1cn[c]cn1 + [C]#N", "bond_dissociation_enthalpy_kj_per_mol": 527.6}
{"bond": "C-H", "radicals_formed": "CC(=O)Oc1cnc(C#N)[c]n1 + hydrogen atom ([H])", "bond_dissociation_enthalpy_kj_per_mol": 458.6}
{"bond": "C-H", "radicals_formed": "CC(=O)Oc1[c]nc(C#N)cn1 + hydrogen atom ([H])", "bond_dissociation_enthalpy_kj_per_mol": 455.3}
{"bond": "C-H", "radicals_formed": "[CH2]C(=O)Oc1cnc(C#N)cn1 + hydrogen atom ([H])", "bond_dissociation_enthalpy_kj_per_mol": 412.6}
{"bond": "C-O", "radicals_formed": "CC([O])=O + N#Cc1cn[c]cn1", "bond_dissociation_enthalpy_kj_per_mol": 412.2}
{"bond": "C-C", "radicals_formed": "methyl radical ([CH3]) + N#Cc1cnc(O[C]=O)cn1", "bond_dissociation_enthalpy_kj_per_mol": 393.9}
{"bond": "C-O", "radicals_formed": "acetyl radical (C[C]=O) + N#Cc1cnc([O])cn1", "bond_dissociation_enthalpy_kj_per_mol": 336.6}

CC(=O)Oc1cnc(C(=O)O)cn1:

{"bond": "O-H", "radicals_formed": "CC(=O)Oc1cnc(C([O])=O)cn1 + hydrogen atom ([H])", "bond_dissociation_enthalpy_kj_per_mol": 469.9}
{"bond": "C-O", "radicals_formed": "CC(=O)Oc1cnc([C]=O)cn1 + hydroxyl radical ([OH])", "bond_dissociation_enthalpy_kj_per_mol": 467.5}
{"bond": "C-H", "radicals_formed": "CC(=O)Oc1cnc(C(=O)O)[c]n1 + hydrogen atom ([H])", "bond_dissociation_enthalpy_kj_per_mol": 464.0}
{"bond": "C-H", "radicals_formed": "CC(=O)Oc1[c]nc(C(=O)O)cn1 + hydrogen atom ([H])", "bond_dissociation_enthalpy_kj_per_mol": 458.9}
{"bond": "C-C", "radicals_formed": "CC(=O)Oc1cn[c]cn1 + O=[C]O", "bond_dissociation_enthalpy_kj_per_mol": 426.9}
{"bond": "C-H", "radicals_formed": "[CH2]C(=O)Oc1cnc(C(=O)O)cn1 + hydrogen atom ([H])", "bond_dissociation_enthalpy_kj_per_mol": 412.6}
{"bond": "C-O", "radicals_formed": "CC([O])=O + O=C(O)c1cn[c]cn1", "bond_dissociation_enthalpy_kj_per_mol": 412.3}
{"bond": "C-O", "radicals_formed": "acetyl radical (C[C]=O) + [O]c1cnc(C(=O)O)cn1", "bond_dissociation_enthalpy_kj_per_mol": 339.4}

CC(=O)Oc1cnc(C(C)C)cn1:

{"bond": "C-H", "radicals_formed": "CC(=O)Oc1cnc(C(C)C)[c]n1 + hydrogen atom ([H])", "bond_dissociation_enthalpy_kj_per_mol": 452.4}
{"bond": "C-H", "radicals_formed": "CC(=O)Oc1[c]nc(C(C)C)cn1 + hydrogen atom ([H])", "bond_dissociation_enthalpy_kj_per_mol": 449.9}
{"bond": "C-H", "radicals_formed": "[CH2]C(C)c1cnc(OC(C)=O)cn1 + hydrogen atom ([H])", "bond_dissociation_enthalpy_kj_per_mol": 429.1}
{"bond": "C-C", "radicals_formed": "CC(=O)Oc1cn[c]cn1 + isopropyl radical (C[CH]C)", "bond_dissociation_enthalpy_kj_per_mol": 418.2}
{"bond": "C-H", "radicals_formed": "[CH2]C(=O)Oc1cnc(C(C)C)cn1 + hydrogen atom ([H])", "bond_dissociation_enthalpy_kj_per_mol": 412.6}
{"bond": "C-O", "radicals_formed": "CC([O])=O + CC(C)c1cn[c]cn1", "bond_dissociation_enthalpy_kj_per_mol": 409.2}
{"bond": "C-C", "radicals_formed": "methyl radical ([CH3]) + CC(C)c1cnc(O[C]=O)cn1", "bond_dissociation_enthalpy_kj_per_mol": 389.5}
{"bond": "C-H", "radicals_formed": "C[C](C)c1cnc(OC(C)=O)cn1 + hydrogen atom ([H])", "bond_dissociation_enthalpy_kj_per_mol": 361.5}
{"bond": "C-O", "radicals_formed": "acetyl radical (C[C]=O) + CC(C)c1cnc([O])cn1", "bond_dissociation_enthalpy_kj_per_mol": 327.3}
{"bond": "C-C", "radicals_formed": "C[CH]c1cnc(OC(C)=O)cn1 + methyl radical ([CH3])", "bond_dissociation_enthalpy_kj_per_mol": 322.3}

CC(=O)Oc1cnc(C(F)(F)F)cn1:

{"bond": "C-F", "radicals_formed": "CC(=O)Oc1cnc([C](F)F)cn1 + fluorine atom ([F])", "bond_dissociation_enthalpy_kj_per_mol": 496.0}
{"bond": "C-H", "radicals_formed": "CC(=O)Oc1cnc(C(F)(F)F)[c]n1 + hydrogen atom ([H])", "bond_dissociation_enthalpy_kj_per_mol": 458.4}
{"bond": "C-H", "radicals_formed": "CC(=O)Oc1[c]nc(C(F)(F)F)cn1 + hydrogen atom ([H])", "bond_dissociation_enthalpy_kj_per_mol": 455.6}
{"bond": "C-C", "radicals_formed": "CC(=O)Oc1cn[c]cn1 + F[C](F)F", "bond_dissociation_enthalpy_kj_per_mol": 436.8}
{"bond": "C-H", "radicals_formed": "[CH2]C(=O)Oc1cnc(C(F)(F)F)cn1 + hydrogen atom ([H])", "bond_dissociation_enthalpy_kj_per_mol": 412.6}
{"bond": "C-O", "radicals_formed": "CC([O])=O + FC(F)(F)c1cn[c]cn1", "bond_dissociation_enthalpy_kj_per_mol": 410.9}
{"bond": "C-C", "radicals_formed": "methyl radical ([CH3]) + O=[C]Oc1cnc(C(F)(F)F)cn1", "bond_dissociation_enthalpy_kj_per_mol": 392.8}
{"bond": "C-O", "radicals_formed": "acetyl radical (C[C]=O) + [O]c1cnc(C(F)(F)F)cn1", "bond_dissociation_enthalpy_kj_per_mol": 342.8}

CC(=O)Oc1cnc(C(N)=O)cn1:

{"bond": "C-H", "radicals_formed": "CC(=O)Oc1cnc(C(N)=O)[c]n1 + hydrogen atom ([H])", "bond_dissociation_enthalpy_kj_per_mol": 463.4}
{"bond": "C-H", "radicals_formed": "CC(=O)Oc1[c]nc(C(N)=O)cn1 + hydrogen atom ([H])", "bond_dissociation_enthalpy_kj_per_mol": 455.3}
{"bond": "C-N", "radicals_formed": "CC(=O)Oc1cnc([C]=O)cn1 + amino radical ([NH2])", "bond_dissociation_enthalpy_kj_per_mol": 438.6}
{"bond": "C-C", "radicals_formed": "CC(=O)Oc1cn[c]cn1 + N[C]=O", "bond_dissociation_enthalpy_kj_per_mol": 419.9}
{"bond": "C-H", "radicals_formed": "[CH2]C(=O)Oc1cnc(C(N)=O)cn1 + hydrogen atom ([H])", "bond_dissociation_enthalpy_kj_per_mol": 412.7}
{"bond": "C-O", "radicals_formed": "CC([O])=O + NC(=O)c1cn[c]cn1", "bond_dissociation_enthalpy_kj_per_mol": 410.7}
{"bond": "C-C", "radicals_formed": "methyl radical ([CH3]) + NC(=O)c1cnc(O[C]=O)cn1", "bond_dissociation_enthalpy_kj_per_mol": 391.6}
{"bond": "C-O", "radicals_formed": "acetyl radical (C[C]=O) + NC(=O)c1cnc([O])cn1", "bond_dissociation_enthalpy_kj_per_mol": 334.2}